**Reaction thermochemistry, computed (isolated molecules, 298.15 K, ±0.8 kcal/mol)**

reaction	type	heat of reaction (kcal/mol)
CS(=O)(=O)c1cccc(NCF)c1 + ClCl ⇌ O=S(=O)(CCl)c1cccc(NCF)c1 + Cl	chlorination of a saturated carbon	-23.1
CS(=O)(=O)c1cccc(NCF)c1 + ClCl ⇌ CS(=O)(=O)c1cc(NCF)ccc1Cl + Cl	chlorination of the aromatic ring	-25.2
CS(=O)(=O)c1cccc(NCF)c1 + O[N+](=O)[O-] ⇌ CS(=O)(=O)c1cccc(NCF)c1[N+](=O)[O-] + O	nitration of the aromatic ring with nitric acid	-21.8
CS(=O)(=O)c1cccc(NCF)c1 + ClCl ⇌ CS(=O)(=O)c1cccc(NC(F)Cl)c1 + Cl	chlorination of a saturated carbon	-28.5
CS(=O)(=O)c1cccc(NCF)c1 + O[N+](=O)[O-] ⇌ CS(=O)(=O)c1ccc([N+](=O)[O-])c(NCF)c1 + O	nitration of the aromatic ring with nitric acid	-28.9
CS(=O)(=O)c1cccc(NCF)c1 + ClCl ⇌ CS(=O)(=O)c1cccc(NCF)c1Cl + Cl	chlorination of the aromatic ring	-25.8
CS(=O)(=O)c1cccc(NCS)c1 + ClCl ⇌ CS(=O)(=O)c1cccc(NC(S)Cl)c1 + Cl	chlorination of a saturated carbon	-28.5
CS(=O)(=O)c1cccc(NCS)c1 + ClCl ⇌ O=S(=O)(CCl)c1cccc(NCS)c1 + Cl	chlorination of a saturated carbon	-23.0
CS(=O)(=O)c1cccc(NCS)c1 + O[N+](=O)[O-] ⇌ CS(=O)(=O)c1ccc([N+](=O)[O-])c(NCS)c1 + O	nitration of the aromatic ring with nitric acid	-29.1
CS(=O)(=O)c1cccc(NCS)c1 + ClCl ⇌ CS(=O)(=O)c1cccc(NCS)c1Cl + Cl	chlorination of the aromatic ring	-25.6
CS(=O)(=O)c1cccc(NCS)c1 + O[N+](=O)[O-] ⇌ CS(=O)(=O)c1cccc(NCS)c1[N+](=O)[O-] + O	nitration of the aromatic ring with nitric acid	-22.6
CS(=O)(=O)c1cccc(NCS)c1 + ClCl ⇌ CS(=O)(=O)c1cc(NCS)ccc1Cl + Cl	chlorination of the aromatic ring	-24.9
CS(=O)(=O)c1cccc(NC[N+](=O)[O-])c1 + ClCl ⇌ CS(=O)(=O)c1ccc(Cl)c(NC[N+](=O)[O-])c1 + Cl	chlorination of the aromatic ring	-29.5
CS(=O)(=O)c1cccc(NC[N+](=O)[O-])c1 + O[N+](=O)[O-] ⇌ CS(=O)(=O)c1cccc(NC[N+](=O)[O-])c1[N+](=O)[O-] + O	nitration of the aromatic ring with nitric acid	-22.0
CS(=O)(=O)c1cccc(NC[N+](=O)[O-])c1 + 3 [H][H] ⇌ CS(=O)(=O)c1cccc(NCN)c1 + 2 O	reduction of the nitro group with hydrogen	-104.9
CS(=O)(=O)c1cccc(NC[N+](=O)[O-])c1 + ClCl ⇌ CS(=O)(=O)c1cccc(NC(Cl)[N+](=O)[O-])c1 + Cl	chlorination of a saturated carbon	-24.4
CS(=O)(=O)c1cccc(NC[N+](=O)[O-])c1 + ClCl ⇌ O=[N+]([O-])CNc1cccc(S(=O)(=O)CCl)c1 + Cl	chlorination of a saturated carbon	-22.9
CS(=O)(=O)c1cccc(NC[N+](=O)[O-])c1 + ClCl ⇌ CS(=O)(=O)c1cc(Cl)cc(NC[N+](=O)[O-])c1 + Cl	chlorination of the aromatic ring	-28.2
CS(=O)(=O)c1cccc(NC[N+](=O)[O-])c1 + O[N+](=O)[O-] ⇌ CS(=O)(=O)c1cc(NC[N+](=O)[O-])ccc1[N+](=O)[O-] + O	nitration of the aromatic ring with nitric acid	-22.6
CS(=O)(=O)c1cccc(NCc2ccccc2)c1 + O[N+](=O)[O-] ⇌ CS(=O)(=O)c1cccc(NCc2ccc([N+](=O)[O-])cc2)c1 + O	nitration of the aromatic ring with nitric acid	-29.8
CS(=O)(=O)c1cccc(NCc2ccccc2)c1 + O[N+](=O)[O-] ⇌ CS(=O)(=O)c1cccc(NCc2ccccc2)c1[N+](=O)[O-] + O	nitration of the aromatic ring with nitric acid	-23.5
CS(=O)(=O)c1cccc(NCc2ccccc2)c1 + ClCl ⇌ CS(=O)(=O)c1cc(Cl)cc(NCc2ccccc2)c1 + Cl	chlorination of the aromatic ring	-28.8
CS(=O)(=O)c1cccc(NCc2ccccc2)c1 + ClCl ⇌ CS(=O)(=O)c1cccc(NCc2ccccc2)c1Cl + Cl	chlorination of the aromatic ring	-25.9
CS(=O)(=O)c1cccc(NCc2ccccc2)c1 + ClCl ⇌ O=S(=O)(CCl)c1cccc(NCc2ccccc2)c1 + Cl	chlorination of a saturated carbon	-23.7
CS(=O)(=O)c1cccc(NCc2ccccc2)c1 + C ⇌ CNc1cccc(S(C)(=O)=O)c1 + Cc1ccccc1	exchange of groups with methane	4.7
CS(=O)(=O)c1cccc(NCc2ccccc2)c1 + ClCl ⇌ CS(=O)(=O)c1cccc(NC(Cl)c2ccccc2)c1 + Cl	chlorination of a saturated carbon	-31.8
CSCNc1cccc(-c2ccccc2)c1 + O[N+](=O)[O-] ⇌ CSCNc1cccc(-c2ccc([N+](=O)[O-])cc2)c1 + O	nitration of the aromatic ring with nitric acid	-31.2
CSCNc1cccc(-c2ccccc2)c1 + OO ⇌ CS(=O)CNc1cccc(-c2ccccc2)c1 + O	oxidation of the sulfur atom with hydrogen peroxide	-52.8
CSCNc1cccc(-c2ccccc2)c1 + ClCl ⇌ ClCSCNc1cccc(-c2ccccc2)c1 + Cl	chlorination of a saturated carbon	-28.9
CSCNc1cccc(-c2ccccc2)c1 + ClCl ⇌ CSCNc1ccc(Cl)c(-c2ccccc2)c1 + Cl	chlorination of the aromatic ring	-28.0
CSCNc1cccc(-c2ccccc2)c1 + ClCl ⇌ CSCNc1cc(Cl)cc(-c2ccccc2)c1 + Cl	chlorination of the aromatic ring	-29.5
CSCNc1cccc(-c2ccccc2)c1 + ClCl ⇌ CSC(Cl)Nc1cccc(-c2ccccc2)c1 + Cl	chlorination of a saturated carbon	-31.4
CSCNc1cccc(-c2ccccc2)c1 + O[N+](=O)[O-] ⇌ CSCNc1cc(-c2ccccc2)ccc1[N+](=O)[O-] + O	nitration of the aromatic ring with nitric acid	-33.8
CSCNc1cccc(C(C)=O)c1 + O[N+](=O)[O-] ⇌ CSCNc1cccc(C(C)=O)c1[N+](=O)[O-] + O	nitration of the aromatic ring with nitric acid	-25.6
CSCNc1cccc(C(C)=O)c1 + O[N+](=O)[O-] ⇌ CSCNc1cc(C(C)=O)cc([N+](=O)[O-])c1 + O	nitration of the aromatic ring with nitric acid	-30.0
CSCNc1cccc(C(C)=O)c1 + OO ⇌ CC(=O)c1cccc(NCS(C)=O)c1 + O	oxidation of the sulfur atom with hydrogen peroxide	-51.7
CSCNc1cccc(C(C)=O)c1 + C#N ⇌ CSCNc1cccc(C(C)(O)C#N)c1	addition of hydrogen cyanide to the carbonyl group	-7.4
CSCNc1cccc(C(C)=O)c1 + ClCl ⇌ CSCNc1cc(C(C)=O)ccc1Cl + Cl	chlorination of the aromatic ring	-30.7
CSCNc1cccc(C(C)=O)c1 + [H][H] ⇌ CSCNc1cccc(C(C)O)c1	hydrogenation of the C=O bond	-11.3
CSCNc1cccc(C(C)=O)c1 + C ⇌ CC + CSCNc1cccc(C=O)c1	exchange of groups with methane	8.6
CSCNc1cccc(C(C)=O)c1 + ClCl ⇌ CSCNc1ccc(Cl)c(C(C)=O)c1 + Cl	chlorination of the aromatic ring	-25.0
CSCNc1cccc(C=O)c1 + C#N ⇌ CSCNc1cccc(C(O)C#N)c1	addition of hydrogen cyanide to the carbonyl group	-9.2
CSCNc1cccc(C=O)c1 + OO ⇌ CSCNc1cccc(C(=O)O)c1 + O	oxidation of the C(=O)-H group with hydrogen peroxide	-86.9
CSCNc1cccc(C=O)c1 + O ⇌ CSCNc1cccc(C(O)O)c1	hydration of the carbonyl group	-2.4
CSCNc1cccc(C=O)c1 + ClCl ⇌ O=Cc1cccc(NCSCCl)c1 + Cl	chlorination of a saturated carbon	-27.8
CSCNc1cccc(C=O)c1 + ClCl ⇌ CSC(Cl)Nc1cccc(C=O)c1 + Cl	chlorination of a saturated carbon	-30.4
CSCNc1cccc(C=O)c1 + CO ⇌ COC(O)c1cccc(NCSC)c1	addition of methanol to the carbonyl group	-7.2
CSCNc1cccc(C=O)c1 + C ⇌ C=O + CSCNc1cccc(C)c1	exchange of groups with methane	13.2
CSCNc1cccc(C=O)c1 + O[N+](=O)[O-] ⇌ CSCNc1cccc(C=O)c1[N+](=O)[O-] + O	nitration of the aromatic ring with nitric acid	-24.5
CSCNc1cccc(CN)c1 + ClCl ⇌ CSCNc1cccc(C(N)Cl)c1 + Cl	chlorination of a saturated carbon	-33.7
CSCNc1cccc(CN)c1 + O[N+](=O)[O-] ⇌ CSCNc1ccc([N+](=O)[O-])c(CN)c1 + O	nitration of the aromatic ring with nitric acid	-30.9
CSCNc1cccc(CN)c1 + OO ⇌ CS(=O)CNc1cccc(CN)c1 + O	oxidation of the sulfur atom with hydrogen peroxide	-52.6
CSCNc1cccc(CN)c1 + ClCl ⇌ CSCNc1cc(Cl)cc(CN)c1 + Cl	chlorination of the aromatic ring	-29.7
CSCNc1cccc(CN)c1 + O[N+](=O)[O-] ⇌ CSCNc1cc(CN)cc([N+](=O)[O-])c1 + O	nitration of the aromatic ring with nitric acid	-31.5
CSCNc1cccc(CN)c1 + C ⇌ CN + CSCNc1cccc(C)c1	exchange of groups with methane	4.1
CSCNc1cccc(CN)c1 + ClCl ⇌ CSC(Cl)Nc1cccc(CN)c1 + Cl	chlorination of a saturated carbon	-30.9
CSCNc1cccc(CN)c1 + ClCl ⇌ CSCNc1cc(CN)ccc1Cl + Cl	chlorination of the aromatic ring	-31.4